## Conformers (calculated, gas phase, atoms numbered as in the SMILES, hydrogens last, ±0.004 eV)

### CC(C)(C)[C@]1(SCn2nncc2F)CC[C@@H]1F

conformer: shape, ΔE (eV)
- 1: C1-C2-C5-S6 -60°; C2-C5-S6-C7 90°; C5-S6-C7-N8 113°; S6-C7-N8-N9 -90°, 0.000
- 2: C1-C2-C5-S6 -176°; C2-C5-S6-C7 -166°; C5-S6-C7-N8 92°; S6-C7-N8-N9 -115°, 0.018
- 3: C1-C2-C5-S6 64°; C2-C5-S6-C7 -81°; C5-S6-C7-N8 -64°; S6-C7-N8-N9 107°, 0.022
- 4: C1-C2-C5-S6 175°; C2-C5-S6-C7 -111°; C5-S6-C7-N8 73°; S6-C7-N8-N9 -107°, 0.031
- 5: C1-C2-C5-S6 175°; C2-C5-S6-C7 -92°; C5-S6-C7-N8 -100°; S6-C7-N8-N9 109°, 0.048

### CN(C#CC1CCCCCC1)[C@]12CCOCCC[C@H]1CCCO2

- 1: C1-N2-C12-C13 -56°; N2 on C12 axial; C13 on C12 equatorial; C18 on C19 axial, 0.000
- 2: C1-N2-C12-C13 -56°; N2 on C12 axial; C13 on C12 equatorial; C18 on C19 axial, 0.051
- 3: C1-N2-C12-C13 -56°; N2 on C12 axial; C13 on C12 equatorial; C18 on C19 axial, 0.082
- 4: C1-N2-C12-C13 -56°; N2 on C12 axial; C13 on C12 equatorial; C18 on C19 axial, 0.085
- 5: C1-N2-C12-C13 91°; N2 on C12 axial; C13 on C12 equatorial; C18 on C19 axial, 0.157

### CN(C#CC1CCCCCC1)[C@]12CCOCCC[C@@H]1CCCO2

- 1: C1-N2-C12-C13 -69°, 0.000
- 2: C1-N2-C12-C13 -65°; N2 on C12 axial; C13 on C12 equatorial; C18 on C19 equatorial, 0.035
- 3: C1-N2-C12-C13 164°; N2 on C12 axial; C13 on C12 equatorial; C18 on C19 equatorial, 0.044
- 4: C1-N2-C12-C13 -178°, 0.065
- 5: C1-N2-C12-C13 -65°; N2 on C12 axial; C13 on C12 equatorial; C18 on C19 equatorial, 0.082

### Cc1ccnc(OB(O)O)n1

- 1: N5-C6-O7-B8 -179°; C6-O7-B8-O9 0°; O7-B8-O9-H17 0°; O7-B8-O10-H18 180°; hydrogen bond O9-H···N11 1.86 Å, 0.000
- 2: N5-C6-O7-B8 1°; C6-O7-B8-O9 179°; O7-B8-O9-H17 180°; O7-B8-O10-H18 -1°; hydrogen bond O10-H···N5 1.86 Å, 0.003

### COC(=O)c1ccnc(Br)n1

- 1: C1-O2-C3-O4 0°; O2-C3-C5-C6 179°, 0.000
- 2: C1-O2-C3-O4 0°; O2-C3-C5-C6 0°, 0.061
- 3: C1-O2-C3-O4 167°; O2-C3-C5-C6 146°, 0.324

### COCC[C@H](CO)CC#N

- 1: C1-O2-C3-C4 -180°; O2-C3-C4-C5 -75°; C3-C4-C5-C6 53°; C4-C5-C6-O7 51°; C5-C6-O7-H21 -77°; hydrogen bond O7-H···O2 1.99 Å, 0.000
- 2: C1-O2-C3-C4 178°; O2-C3-C4-C5 53°; C3-C4-C5-C6 177°; C4-C5-C6-O7 175°; C5-C6-O7-H21 -72°, 0.026
- 3: C1-O2-C3-C4 178°; O2-C3-C4-C5 52°; C3-C4-C5-C6 -179°; C4-C5-C6-O7 -63°; C5-C6-O7-H21 -171°, 0.042
- 4: C1-O2-C3-C4 80°; O2-C3-C4-C5 73°; C3-C4-C5-C6 -65°; C4-C5-C6-O7 76°; C5-C6-O7-H21 -70°; hydrogen bond O7-H···O2 1.82 Å, 0.043
- 5: C1-O2-C3-C4 -178°; O2-C3-C4-C5 -53°; C3-C4-C5-C6 -54°; C4-C5-C6-O7 -58°; C5-C6-O7-H21 -178°, 0.059